Skateboard cut from zinc oxide, Zn15O15, computed

Root-mean-square spreads of the atoms along three axes (Å): as cut 3.6 × 3.0 × 1.2, relaxed 3.9 × 1.9 × 1.1

Energy released: 28.7 eV, ±2%